Calculated heats of reaction (isolated molecules, 298.15 K, ±2 to 5 kJ/mol)

reaction: type; reaction enthalpy (kJ/mol)
- NCc1nccnc1O + chlorine, ClCl = NC(Cl)c1nccnc1O + hydrogen chloride, Cl: chlorination of a saturated carbon; -137
- NCc1nccnn1 + methane, C = methylamine, CN + Cc1nccnn1: exchange of groups with methane; 15
- NCc1ncnn1CN + chlorine, ClCl = NCc1nc(Cl)nn1CN + hydrogen chloride, Cl: chlorination of the aromatic ring; -120
- NCc1ncnnc1Br + chlorine, ClCl = NC(Cl)c1ncnnc1Br + hydrogen chloride, Cl: chlorination of a saturated carbon; -134
- NCc1ncon1 + chlorine, ClCl = NCc1noc(Cl)n1 + hydrogen chloride, Cl: chlorination of the aromatic ring; -106
- NCc1nnc(CSc2ccccc2)s1 + hydrogen peroxide, OO = NCc1nnc(CS(=O)c2ccccc2)s1 + water, O: oxidation of the sulfur atom with hydrogen peroxide; -217
- NCc1nncs1 + chlorine, ClCl = NC(Cl)c1nncs1 + hydrogen chloride, Cl: chlorination of a saturated carbon; -131
- NCc1nnn[nH]1 + chlorine, ClCl = NC(Cl)c1nnn[nH]1 + hydrogen chloride, Cl: chlorination of a saturated carbon; -120
- NCc1nnon1 + methane, C = methylamine, CN + Cc1nnon1: exchange of groups with methane; 12
- NCc1nsc(Cl)c1C(=O)NC1CCc2cnncc2S1 + chlorine, ClCl = NCc1nsc(Cl)c1C(=O)NC1Sc2cnncc2CC1Cl + hydrogen chloride, Cl: chlorination of a saturated carbon; -115
- NCc1nsnc1CO = NCc1nsnc1C=O + hydrogen, [H][H]: loss of hydrogen from the alcohol; 79